Reaction energies, calculated (gas phase, 298.15 K, machine-learned potential, ±0.02 eV)

reaction: type | heat of reaction (eV)
- Fc1nonc1C(F)F + chlorine (ClCl) → Fc1nonc1C(F)(F)Cl + hydrogen chloride (Cl): chlorination of a saturated carbon | -1.124
- CC(CO)CS(C)(=O)=O + methane (C) → 1-propanol (CCCO) + CCS(C)(=O)=O: exchange of groups with methane | 0.283
- CC(CO)CS(C)(=O)=O → CC(C=O)CS(C)(=O)=O + hydrogen ([H][H]): loss of hydrogen from the alcohol | 0.841
- Nc1ncncn1 + nitric acid (O[N+](=O)[O-]) → Nc1ncnc([N+](=O)[O-])n1 + water (O): nitration of the aromatic ring with nitric acid | -1.037
- Nc1ncncn1 + chlorine (ClCl) → Nc1ncnc(Cl)n1 + hydrogen chloride (Cl): chlorination of the aromatic ring | -1.325
- NCC(CN)C1CC1 + methane (C) → methylcyclopropane (CC1CC1) + NCCCN: exchange of groups with methane | 0.199
- NCC(CN)C1CC1 + hydrogen ([H][H]) → CC(C)C(CN)CN: opening of the three-membered ring with hydrogen | -1.516
- CN=CCC1CC1 + hydrogen ([H][H]) → CNCCC1CC1: hydrogenation of the C=N bond | -0.857
- CN=CCC1CC1 + hydrogen ([H][H]) → CN=CCC(C)C: opening of the three-membered ring with hydrogen | -1.648
- NCC1CCCC1OO + chlorine (ClCl) → NCC1CCCC1(Cl)OO + hydrogen chloride (Cl): chlorination of a saturated carbon | -1.365
- NCC1CCCC1OO + dimethyl sulfide (CSC) → NCC1CCCC1O + dimethyl sulfoxide (CS(C)=O): oxidation of dimethyl sulfide by the hydroperoxide | -1.893
- COC(C(=O)O)C(=O)O + chlorine (ClCl) → O=C(O)C(OCCl)C(=O)O + hydrogen chloride (Cl): chlorination of a saturated carbon | -1.211
- COC(C(=O)O)C(=O)O + chlorine (ClCl) → COC(Cl)(C(=O)O)C(=O)O + hydrogen chloride (Cl): chlorination of a saturated carbon | -1.115
- O=[N+]([O-])CCCCCS + chlorine (ClCl) → O=[N+]([O-])CCCC(Cl)CS + hydrogen chloride (Cl): chlorination of a saturated carbon | -1.333
- O=[N+]([O-])CCCCCS + 3 hydrogen ([H][H]) → NCCCCCS + 2 water (O): reduction of the nitro group with hydrogen | -4.413
- CN=C(C)C(F)F + methane (C) → CC(F)F + CC=NC: exchange of groups with methane | 0.031
- CN=C(C)C(F)F + hydrogen ([H][H]) → CNC(C)C(F)F: hydrogenation of the C=N bond | -0.964
- CCc1nnn[nH]1 + chlorine (ClCl) → ClCCc1nnn[nH]1 + hydrogen chloride (Cl): chlorination of a saturated carbon | -1.261
- CCc1nnn[nH]1 + chlorine (ClCl) → CC(Cl)c1nnn[nH]1 + hydrogen chloride (Cl): chlorination of a saturated carbon | -1.248
- CCC=CN=[N+]=[N-] + chlorine (ClCl) → [N-]=[N+]=NC=CCCCl + hydrogen chloride (Cl): chlorination of a saturated carbon | -1.243
- CCC=CN=[N+]=[N-] + hydrogen ([H][H]) → CCCCN=[N+]=[N-]: hydrogenation of the C=C bond | -1.124
- CNC1CC(C)C1(C)F + chlorine (ClCl) → CNC1CC(CCl)C1(C)F + hydrogen chloride (Cl): chlorination of a saturated carbon | -1.218
- CNC1CC(C)C1(C)F + hydrogen ([H][H]) → CNCCC(C)C(C)F: opening of the four-membered ring with hydrogen | -1.103